Computed reaction energies (isolated molecules, 298.15 K, ±0.6 kcal/mol)

reaction	type	ΔH (kcal/mol)
CC1CCCC1ON=O + ClCl ⇌ CC1CC(Cl)CC1ON=O + Cl	chlorination of a saturated carbon	-31.2
CC1CCCC1ON=O + O ⇌ CC1CCCC1O + O=NO	hydrolysis of the nitrite	5.9
CC1CCCC1ON=O + ClCl ⇌ CC1CCCC1(Cl)ON=O + Cl	chlorination of a saturated carbon	-31.9